Calculated positions (Å), relaxed molecules. Atoms in the order of the SMILES, hydrogens last

22
C7H12O3
C 0.092 0.208 -3.351
C 0.287 1.227 -2.227
C 1.503 0.897 -1.424
C 1.576 0.248 -0.254
C 0.415 -0.269 0.491
O -0.725 -0.346 0.080
O 0.786 -0.667 1.714
C -0.220 -1.284 2.544
C -1.284 -0.324 3.050
O -2.450 -0.288 2.261
H 0.980 0.143 -3.980
H -0.749 0.488 -3.983
H -0.103 -0.778 -2.934
H -0.596 1.243 -1.595
H 0.421 2.219 -2.658
H 2.450 1.201 -1.859
H 2.536 0.079 0.213
H -0.686 -2.102 1.996
H 0.358 -1.680 3.374
H -1.598 -0.654 4.040
H -0.833 0.669 3.158
H -2.158 -0.231 1.343

Bonds of each atom but hydrogen, with their lengths:
C1: C2 1.530, H11 1.090, H12 1.089, H13 1.088
C2: C1 1.530, C3 1.494, H14 1.086, H15 1.090
C3: C2 1.494, C4 1.340, H16 1.086
C4: C3 1.340, C5 1.473, H17 1.081
C5: C4 1.473, O6 1.214, O7 1.339
O6: C5 1.214
O7: C5 1.339, C8 1.443
C8: O7 1.443, C9 1.520, H18 1.089, H19 1.086
C9: C8 1.520, O10 1.408, H20 1.090, H21 1.096
O10: C9 1.408, H22 0.965

Double bonds: C3=C4, C5=O6

C3=C4 Z: C2 and C5 on the same side

SMILES: CC/C=C\C(=O)OCCO

19
C6H11BrO
C -1.005 2.643 0.134
C -0.298 1.404 -0.370
Br -0.252 1.466 -2.337
C -0.962 0.126 0.100
C -0.323 -1.174 -0.380
C 1.128 -1.268 -0.012
C 1.704 -2.484 0.555
O 1.404 -1.363 1.392
H -2.042 2.649 -0.199
H -0.992 2.642 1.226
H -0.521 3.548 -0.220
H 0.753 1.423 -0.094
H -2.014 0.147 -0.192
H -0.928 0.146 1.193
H -0.855 -2.013 0.070
H -0.419 -1.259 -1.464
H 1.804 -0.600 -0.537
H 1.064 -3.345 0.703
H 2.759 -2.690 0.431

Bonds of each atom but hydrogen, with their lengths:
C1: C2 1.513, H9 1.089, H10 1.092, H11 1.086
C2: C1 1.513, Br3 1.969, C4 1.515, H12 1.087
Br3: C2 1.969
C4: C2 1.515, C5 1.526, H13 1.092, H14 1.094
C5: C4 1.526, C6 1.500, H15 1.091, H16 1.092
C6: C5 1.500, C7 1.460, O8 1.434, H17 1.086
C7: C6 1.460, O8 1.431, H18 1.083, H19 1.082
O8: C6 1.434, C7 1.431

C2 [C@H]: H12, Br3, C4 anticlockwise seen from C1

SMILES: C[C@H](Br)CC[C@@H]1CO1

14
C4H6N2OS
C -1.118 -1.357 -1.335
S -0.163 -1.452 0.197
C 0.606 0.119 0.315
C 0.664 0.705 1.704
C -0.655 1.145 2.162
N -1.695 1.504 2.515
N 1.164 0.826 -0.594
O 1.158 0.208 -1.842
H -1.862 -2.145 -1.244
H -0.494 -1.517 -2.204
H -1.621 -0.397 -1.396
H 1.345 1.554 1.700
H 1.041 -0.039 2.405
H 1.629 0.845 -2.385

Bonds of each atom but hydrogen, with their lengths:
C1: S2 1.808, H9 1.088, H10 1.082, H11 1.086
S2: C1 1.808, C3 1.753
C3: S2 1.753, C4 1.509, N7 1.280
C4: C3 1.509, C5 1.464, H12 1.088, H13 1.090
C5: C4 1.464, N6 1.155
N6: C5 1.155
N7: C3 1.280, O8 1.393
O8: N7 1.393, H14 0.960

Double bond: C3=N7
Triple bond: C5#N6

C3=N7 Z: S2 and O8 on the same side

SMILES: CS/C(CC#N)=N\O

23
C7H15Cl
C -2.906 0.548 -0.465
C -1.626 -0.244 -0.241
C -0.373 0.616 -0.273
Cl -0.219 1.321 -1.933
C 0.936 -0.080 0.144
C 2.089 0.921 0.088
C 1.255 -1.278 -0.744
C 0.787 -0.546 1.597
H -2.920 1.000 -1.454
H -3.000 1.346 0.272
H -3.777 -0.098 -0.372
H -1.675 -0.726 0.736
H -1.538 -1.034 -0.987
H -0.513 1.486 0.370
H 2.273 1.261 -0.928
H 1.877 1.794 0.707
H 3.000 0.454 0.465
H 1.342 -0.981 -1.787
H 2.203 -1.719 -0.434
H 0.489 -2.050 -0.666
H 0.075 -1.363 1.696
H 0.469 0.273 2.245
H 1.751 -0.903 1.961

Bonds of each atom but hydrogen, with their lengths:
C1: C2 1.522, H9 1.087, H10 1.090, H11 1.088
C2: C1 1.522, C3 1.520, H12 1.091, H13 1.090
C3: C2 1.520, Cl4 1.810, C5 1.540, H14 1.091
Cl4: C3 1.810
C5: C3 1.540, C6 1.528, C7 1.525, C8 1.533
C6: C5 1.528, H15 1.087, H16 1.091, H17 1.091
C7: C5 1.525, H18 1.088, H19 1.091, H20 1.090
C8: C5 1.533, H21 1.088, H22 1.092, H23 1.091

C3 [C@H]: H14, Cl4, C5 anticlockwise seen from C2

SMILES: CC[C@H](Cl)C(C)(C)C